Calculated reaction enthalpies from bond strengths (gas phase, 298.15 K, bond dissociation enthalpies in kJ/mol, machine-learned potential, ±2 kJ/mol)

CC(CC=O)c1ccc(C(F)(F)F)cc1 + OO (hydrogen peroxide) → CO (methanol) + O=CCC(O)c1ccc(C(F)(F)F)cc1
Broken: C-C in CC(CC=O)c1ccc(C(F)(F)F)cc1 322.3, O-O in OO (hydrogen peroxide) 209.5
Formed: C-O in CO (methanol) 384.1, C-O in O=CCC(O)c1ccc(C(F)(F)F)cc1 356.5
ΔH = 531.8 - 740.6 = -208.8 kJ/mol

CC(CC=O)c1ccccc1 + Br (hydrogen bromide) → CC(Br)c1ccccc1 + CC=O (acetaldehyde)
Broken: C-C in CC(CC=O)c1ccccc1 291.1, Br-H in Br (hydrogen bromide) 364.7
Formed: C-Br in CC(Br)c1ccccc1 245.6, C-H in CC=O (acetaldehyde) 398.6
ΔH = 655.8 - 644.2 = 11.6 kJ/mol

CC(CN)CC=O + CCl (chloromethane) → CN (methylamine) + CC(CCl)CC=O
Broken: N-C in CC(CN)CC=O 362.7, C-Cl in CCl (chloromethane) 349.7
Formed: N-C in CN (methylamine) 352.4, C-Cl in CC(CCl)CC=O 359.8
ΔH = 712.4 - 712.2 = 0.2 kJ/mol

CC(C[SiH3])CC=O + ClCl (chlorine) → CC(Cl)C[SiH3] + O=CCCl
Broken: C-C in CC(C[SiH3])CC=O 330.5, Cl-Cl in ClCl (chlorine) 242.0
Formed: C-Cl in CC(Cl)C[SiH3] 347.4, C-Cl in O=CCCl 312.3
ΔH = 572.5 - 659.7 = -87.2 kJ/mol